## Conformers, computed (gas phase, atoms numbered as in the SMILES, hydrogens last, ±0.1 kcal/mol)

### C#CN1CCCC[C@H]1C(=O)C[C@H]1SCC[C@H]1CCO

conformer: shape, ΔE (kcal/mol)
1: C7-C8-C9-O10 -91°; C8-C9-C11-C12 -150°; C9-C11-C12-S13 65°; C15-C16-C17-C18 -178°; C16-C17-C18-O19 176°, 0.00
2: C7-C8-C9-O10 13°; C8-C9-C11-C12 -146°; C9-C11-C12-S13 59°; C15-C16-C17-C18 -69°; C16-C17-C18-O19 180°, 1.37
3: C7-C8-C9-O10 -48°; C8-C9-C11-C12 147°; C9-C11-C12-S13 160°; C15-C16-C17-C18 -61°; C16-C17-C18-O19 74°, 1.73
4: C7-C8-C9-O10 112°; C8-C9-C11-C12 -118°; C9-C11-C12-S13 64°; C15-C16-C17-C18 -78°; C16-C17-C18-O19 66°, 2.57
5: C7-C8-C9-O10 -19°; C8-C9-C11-C12 -177°; C9-C11-C12-S13 63°; C15-C16-C17-C18 -171°; C16-C17-C18-O19 -72°, 2.92

### C#CN1CCCC[C@H]1C(=O)C[C@@H]1SCC[C@H]1CCO

1: C7-C8-C9-O10 -89°; C8-C9-C11-C12 176°; C9-C11-C12-S13 -64°; C15-C16-C17-C18 -166°; C16-C17-C18-O19 61°, 0.00
2: C7-C8-C9-O10 -16°; C8-C9-C11-C12 168°; C9-C11-C12-S13 -65°; C15-C16-C17-C18 -73°; C16-C17-C18-O19 65°, 0.82
3: C7-C8-C9-O10 -83°; C8-C9-C11-C12 -55°; C9-C11-C12-S13 -62°; C15-C16-C17-C18 -178°; C16-C17-C18-O19 56°, 0.83
4: C7-C8-C9-O10 -89°; C8-C9-C11-C12 -162°; C9-C11-C12-S13 -174°; C15-C16-C17-C18 55°; C16-C17-C18-O19 61°, 0.97
5: C7-C8-C9-O10 96°; C8-C9-C11-C12 151°; C9-C11-C12-S13 -66°; C15-C16-C17-C18 -175°; C16-C17-C18-O19 173°, 1.15

### C#CN1CCCC[C@H]1C(=O)C[C@@H]1SCC[C@@H]1CCO

1: C7-C8-C9-O10 -93°; C8-C9-C11-C12 172°; C9-C11-C12-S13 -175°; C15-C16-C17-C18 160°; C16-C17-C18-O19 -53°; hydrogen bond O19-H···O10 2.08 Å, 0.00
2: C7-C8-C9-O10 -15°; C8-C9-C11-C12 124°; C9-C11-C12-S13 -56°; C15-C16-C17-C18 80°; C16-C17-C18-O19 -65°, 2.03
3: C7-C8-C9-O10 -93°; C8-C9-C11-C12 -167°; C9-C11-C12-S13 -174°; C15-C16-C17-C18 -59°; C16-C17-C18-O19 -165°, 2.76
4: C7-C8-C9-O10 -80°; C8-C9-C11-C12 -55°; C9-C11-C12-S13 -62°; C15-C16-C17-C18 72°; C16-C17-C18-O19 179°, 3.04
5: C7-C8-C9-O10 39°; C8-C9-C11-C12 101°; C9-C11-C12-S13 -65°; C15-C16-C17-C18 59°; C16-C17-C18-O19 172°, 4.64

### C#CN1CCCC[C@H]1C(=O)N(C=C)c1cc(/C=N\O)[nH]c1NO

1: C7-C8-C9-O10 29°; C8-C9-N11-C12 -178°; C9-N11-C12-C13 178°; C9-N11-C14-C15 93°; C15-C16-C17-N18 -178°; hydrogen bond N20-H···O19 2.08 Å, 0.00
2: C7-C8-C9-O10 102°; C8-C9-N11-C12 -6°; C9-N11-C12-C13 -169°; C9-N11-C14-C15 -125°; C15-C16-C17-N18 180°; hydrogen bond N20-H···O19 2.09 Å; hydrogen bond N22-H···O10 2.07 Å, 0.61
3: C7-C8-C9-O10 7°; C8-C9-N11-C12 -177°; C9-N11-C12-C13 -176°; C9-N11-C14-C15 -97°; C15-C16-C17-N18 180°; hydrogen bond N20-H···O19 2.07 Å, 4.40
4: C7-C8-C9-O10 15°; C8-C9-N11-C12 -11°; C9-N11-C12-C13 -172°; C9-N11-C14-C15 -126°; C15-C16-C17-N18 179°; hydrogen bond N20-H···O19 2.09 Å; hydrogen bond N22-H···O10 2.05 Å, 6.75
5: C7-C8-C9-O10 90°; C8-C9-N11-C12 172°; C9-N11-C12-C13 -175°; C9-N11-C14-C15 -75°; C15-C16-C17-N18 -179°; hydrogen bond N20-H···O19 2.03 Å, 7.61